# Proton affinities (calculated, gas phase, 298.15 K, from a machine-learned potential, ±0.02 eV)

## CSCOC(=O)C(N)O

{"ion_formed": "CSCOC(=O)C([NH3+])O", "atom": "N", "proton_affinity_ev": 9.213}
{"ion_formed": "CSCOC(=[OH+])C(N)O", "atom": "O", "proton_affinity_ev": 8.856}
{"ion_formed": "C[SH+]COC(=O)C(N)O", "atom": "S", "proton_affinity_ev": 8.530}

## CP(C)(=O)CC(=O)O

{"ion_formed": "CP(C)(=[OH+])CC(=O)O", "atom": "O", "proton_affinity_ev": 9.534}